**Bonds broken and formed, computed (gas phase, 298.15 K, bond dissociation enthalpies in kJ/mol, from a machine-learned potential, ±2 kJ/mol)**

CC(=O)Oc1cccc(Cl)c1 + chlorine, ClCl → CC(=O)Oc1cc(Cl)ccc1Cl + hydrogen chloride, Cl
Broken: C-H in CC(=O)Oc1cccc(Cl)c1 477, Cl-Cl in chlorine, ClCl 242
Formed: C-Cl in CC(=O)Oc1cc(Cl)ccc1Cl 405, H-Cl in hydrogen chloride, Cl 431
ΔH = 719 - 836 = -117 kJ/mol